Relaxed molecules: computed positions (bohr); atoms in the order of the SMILES, hydrogens last

C1: at (1.994, -0.766, -4.240)
C2: at (1.229, 0.293, -1.725)
O3: at (2.698, 1.304, -0.293)
C4: at (-1.543, 0.051, -1.002)
C5: at (-1.902, 1.009, 1.645)
O6: at (-3.143, 2.823, 2.232)
C7: at (-0.591, -0.536, 3.706)
O8: at (0.117, -2.669, 3.364)
C9: at (-0.371, 0.719, 6.173)
N10: at (-0.159, 1.667, 8.131)
H11: at (1.746, -2.811, -4.217)
H12: at (0.786, -0.016, -5.730)
H13: at (3.958, -0.310, -4.620)
H14: at (-2.706, 1.164, -2.284)
H15: at (-2.113, -1.926, -1.140)

SMILES: CC(=O)CC(=O)C(=O)C#N

---

C1: at (4.432, 0.632, -5.550)
C2: at (3.009, 0.737, -3.772)
C3: at (1.321, 0.870, -1.663)
C4: at (0.559, 3.216, -0.713)
C5: at (-1.078, 3.332, 1.334)
C6: at (-1.966, 1.133, 2.453)
C7: at (-1.215, -1.221, 1.519)
C8: at (-2.117, -3.499, 2.665)
C9: at (-2.878, -5.418, 3.634)
C10: at (0.428, -1.344, -0.540)
H11: at (5.685, 0.538, -7.113)
H12: at (1.257, 4.924, -1.589)
H13: at (-1.663, 5.148, 2.064)
H14: at (-3.238, 1.214, 4.047)
H15: at (-3.546, -7.105, 4.487)
H16: at (1.015, -3.158, -1.269)

SMILES: C#Cc1cccc(C#C)c1

---

C1: at (-2.480, -1.552, 4.815)
C2: at (-1.223, -0.945, 2.716)
C3: at (1.539, -0.320, 2.806)
O4: at (2.948, -1.796, 1.022)
C5: at (3.099, -4.272, 1.584)
C6: at (4.039, -5.985, -0.034)
C7: at (4.907, -5.343, -2.571)
O8: at (5.775, -6.885, -4.036)
C9: at (-2.455, -0.814, 0.153)
C10: at (-2.152, 1.756, -1.045)
C11: at (-3.496, 3.823, -0.107)
C12: at (-3.183, 6.210, -1.154)
C13: at (-1.512, 6.565, -3.153)
C14: at (-0.161, 4.519, -4.096)
C15: at (-0.480, 2.131, -3.044)
H16: at (-4.484, -1.951, 4.775)
H17: at (-1.537, -1.650, 6.627)
H18: at (1.871, 1.628, 2.235)
H19: at (2.300, -0.608, 4.703)
H20: at (2.426, -4.808, 3.445)
H21: at (4.168, -7.935, 0.555)
H22: at (4.732, -3.342, -3.119)
H23: at (-1.600, -2.231, -1.078)
H24: at (-4.452, -1.284, 0.347)
H25: at (-4.790, 3.554, 1.456)
H26: at (-4.244, 7.792, -0.415)
H27: at (-1.267, 8.421, -3.969)
H28: at (1.139, 4.779, -5.649)
H29: at (0.580, 0.541, -3.774)

SMILES: C=C(CO/C=C\C=O)Cc1ccccc1

---

C1: at (2.753, 0.795, -3.928)
C2: at (1.441, -0.248, -1.601)
C3: at (2.652, 0.522, 0.903)
C4: at (0.647, -0.204, 2.845)
C5: at (-1.882, 0.468, 1.568)
C6: at (-4.009, -1.340, 2.209)
Cl7: at (-3.443, -4.470, 1.035)
C8: at (-1.293, 0.658, -1.289)
H9: at (2.776, 2.857, -3.875)
H10: at (1.788, 0.220, -5.654)
H11: at (4.701, 0.139, -4.044)
H12: at (1.429, -2.312, -1.689)
H13: at (4.470, -0.387, 1.236)
H14: at (2.956, 2.568, 0.909)
H15: at (0.731, -2.238, 3.177)
H16: at (0.877, 0.741, 4.661)
H17: at (-2.519, 2.310, 2.257)
H18: at (-4.251, -1.530, 4.241)
H19: at (-5.785, -0.741, 1.369)
H20: at (-1.425, 2.625, -1.902)
H21: at (-2.612, -0.436, -2.430)

SMILES: C[C@H]1CC[C@H](CCl)C1